## Electron affinities of radicals (calculated, isolated molecules, 298.15 K, ±1.9 kJ/mol)

radical,anion,electron affinity (kJ/mol)
C[Si](C)(C)C1CC[N]1,C[Si](C)(C)C1CC[N-]1,60.7
CC1CC[N]1,CC1CC[N-]1,63.2
COC(=O)[C]1CCN1,COC(=O)[C-]1CCN1,81.8
COc1ccc(C2CC[N]2)cc1,COc1ccc(C2CC[N-]2)cc1,91.4
COC(=O)C1CC[N]1,COC(=O)C1CC[N-]1,106.2
CC(=O)CC1CC[N]1,CC(=O)CC1CC[N-]1,107.4
CS(=O)(=O)[C]1CCN1,CS(=O)(=O)[C-]1CCN1,136.5
[CH2]C(=O)OC1CCN1,[CH2-]C(=O)OC1CCN1,178.4
CC(=O)[CH]C1CCN1,CC(=O)[CH-]C1CCN1,190.9
[CH2]C(=O)CC1CCN1,[CH2-]C(=O)CC1CCN1,198.4
[CH2]S(=O)(=O)C1CCN1,[CH2-]S(=O)(=O)C1CCN1,231.9